Computed conformers (isolated molecules, atoms numbered as in the SMILES, hydrogens last, ±0.004 eV):

**O=C(O)CC(=O)O/N=C/Cl**

conformer: shape | energy above the lowest (eV)
- 1: O1-C2-O3-H11 0°; O1-C2-C4-C5 13°; C2-C4-C5-O6 -114°; C4-C5-O7-N8 1°; C5-O7-N8-C9 -174° | 0.000
- 2: O1-C2-O3-H11 -1°; O1-C2-C4-C5 159°; C2-C4-C5-O6 117°; C4-C5-O7-N8 3°; C5-O7-N8-C9 178° | 0.025
- 3: O1-C2-O3-H11 180°; O1-C2-C4-C5 -179°; C2-C4-C5-O6 -1°; C4-C5-O7-N8 -180°; C5-O7-N8-C9 -178°; hydrogen bond O3-H···O6 1.76 Å | 0.036
- 4: O1-C2-O3-H11 -180°; O1-C2-C4-C5 179°; C2-C4-C5-O6 0°; C4-C5-O7-N8 0°; C5-O7-N8-C9 -180°; hydrogen bond O3-H···O6 1.75 Å | 0.044

**O=C(O)CC(=O)O/N=C\Cl**

- 1: O1-C2-O3-H11 -176°; O1-C2-C4-C5 160°; C2-C4-C5-O6 26°; C4-C5-O7-N8 -175°; C5-O7-N8-C9 -176°; hydrogen bond O3-H···O6 1.80 Å | 0.000
- 2: O1-C2-O3-H11 -1°; O1-C2-C4-C5 -15°; C2-C4-C5-O6 114°; C4-C5-O7-N8 0°; C5-O7-N8-C9 177° | 0.001
- 3: O1-C2-O3-H11 0°; O1-C2-C4-C5 0°; C2-C4-C5-O6 -99°; C4-C5-O7-N8 -177°; C5-O7-N8-C9 180° | 0.006
- 4: O1-C2-O3-H11 -1°; O1-C2-C4-C5 -6°; C2-C4-C5-O6 105°; C4-C5-O7-N8 179°; C5-O7-N8-C9 -172° | 0.008
- 5: O1-C2-O3-H11 1°; O1-C2-C4-C5 -156°; C2-C4-C5-O6 -119°; C4-C5-O7-N8 -2°; C5-O7-N8-C9 -178° | 0.013

**CCC(=O)OC[S@@](C)=O**

- 1: C1-C2-C3-O4 -3°; C2-C3-O5-C6 179°; C3-O5-C6-S7 105°; O5-C6-S7-C8 -54° | 0.000
- 2: C1-C2-C3-O4 1°; C2-C3-O5-C6 179°; C3-O5-C6-S7 -84°; O5-C6-S7-C8 170° | 0.002
- 3: C1-C2-C3-O4 -1°; C2-C3-O5-C6 -180°; C3-O5-C6-S7 89°; O5-C6-S7-C8 64° | 0.002
- 4: C1-C2-C3-O4 1°; C2-C3-O5-C6 -178°; C3-O5-C6-S7 -107°; O5-C6-S7-C8 74° | 0.013
- 5: C1-C2-C3-O4 2°; C2-C3-O5-C6 -179°; C3-O5-C6-S7 178°; O5-C6-S7-C8 66° | 0.034